# Calculated conformers of C[C@]12CSC[C@H](N)[C@@H]1[C@H]1CCCCC[C@H]1C2 (isolated molecules, atoms numbered as in the SMILES, hydrogens last, machine-learned potential, ±0.4 kJ/mol)

| conformer | shape | ΔE (kJ/mol) |
| --- | --- | --- |
| 1 | C5-C6-N7-H25 -50°; C1 on C2 axial; C16 on C2 equatorial; N7 on C6 axial; C9 on C8 equatorial | 0.00 |
| 2 | C5-C6-N7-H25 -58° | 5.92 |
| 3 | C5-C6-N7-H25 62°; C1 on C2 axial; C16 on C2 equatorial; N7 on C6 axial; C9 on C8 equatorial | 7.07 |
| 4 | C5-C6-N7-H25 169° | 13.67 |
| 5 | C5-C6-N7-H25 173° | 24.02 |